**Deprotonation enthalpies (calculated, gas phase, 298.15 K, ±0.02 eV)**

CS(=O)(=O)CC(O)Br

ion formed: atom | deprotonation enthalpy (eV)
[CH2-]S(=O)(=O)CC(O)Br: C | 15.373

C1CC2NCCC2N1

C1CC2NCCC2[N-]1: N | 16.693